Bond strengths (computed, isolated molecules, 298.15 K, some bonds left out, ±2 kJ/mol)

C=CC1CCSCS1:

bond: radicals formed | bond dissociation enthalpy (kJ/mol)
- C-H: [CH]=CC1CCSCS1 + hydrogen atom ([H]) | 466
- C-H: C=[C]C1CCSCS1 + hydrogen atom ([H]) | 456
- C-H: C=CC1[CH]CSCS1 + hydrogen atom ([H]) | 405
- C-C: vinyl radical ([CH]=C) + [CH]1CCSCS1 | 393
- C-H: C=CC1C[CH]SCS1 + hydrogen atom ([H]) | 391
- C-H: C=CC1CCS[CH]S1 + hydrogen atom ([H]) | 370
- C-H: C=C[C]1CCSCS1 + hydrogen atom ([H]) | 341

Clc1ccnc(C2CC2)n1:

- C-H: Clc1[c]cnc(C2CC2)n1 + hydrogen atom ([H]) | 506
- C-C: Clc1ccn[c]n1 + [CH]1CC1 | 481
- C-H: Clc1ccnc(C2[CH]C2)n1 + hydrogen atom ([H]) | 457
- C-H: Clc1ccnc([C]2CC2)n1 + hydrogen atom ([H]) | 432
- C-Cl: chlorine atom ([Cl]) + [c]1ccnc(C2CC2)n1 | 385

CC(C)(C)c1cccc(C=CCS(C)(=O)=O)c1:

- C-C: CC(C)(C)c1c[c]ccc1 + [CH]=CCS(C)(=O)=O | 492
- C-H: CC(C)(C)c1cc[c]c(C=CCS(C)(=O)=O)c1 + hydrogen atom ([H]) | 472
- C-H: CC(C)(C)c1c[c]cc(C=CCS(C)(=O)=O)c1 + hydrogen atom ([H]) | 471
- C-H: CC(C)(C)c1[c]ccc(C=CCS(C)(=O)=O)c1 + hydrogen atom ([H]) | 467
- C-H: CC(C)(C)c1[c]c(C=CCS(C)(=O)=O)ccc1 + hydrogen atom ([H]) | 464
- C-H: CC(C)(C)c1cccc(C=[C]CS(C)(=O)=O)c1 + hydrogen atom ([H]) | 459
- C-C: [CH]=Cc1cccc(C(C)(C)C)c1 + [CH2]S(C)(=O)=O | 445
- C-H: [CH2]S(=O)(=O)CC=Cc1cccc(C(C)(C)C)c1 + hydrogen atom ([H]) | 437
- C-H: CC(C)(C)c1cccc([C]=CCS(C)(=O)=O)c1 + hydrogen atom ([H]) | 437
- C-H: [CH2]C(C)(C)c1cccc(C=CCS(C)(=O)=O)c1 + hydrogen atom ([H]) | 427
- C-C: tert-butyl radical (C[C](C)C) + CS(=O)(=O)CC=Cc1c[c]ccc1 | 413
- C-H: CC(C)(C)c1cccc(C=C[CH]S(C)(=O)=O)c1 + hydrogen atom ([H]) | 347
- C-C: methyl radical ([CH3]) + C[C](C)c1cccc(C=CCS(C)(=O)=O)c1 | 318
- C-S: CC(C)(C)c1cccc(C=CC[S](=O)=O)c1 + methyl radical ([CH3]) | 302
- C-S: [CH2]C=Cc1cccc(C(C)(C)C)c1 + C[S](=O)=O | 227

O=C(Nc1ncc(CCO)s1)NC1CCSC1:

- C-H: O=C(Nc1n[c]c(CCO)s1)NC1CCSC1 + hydrogen atom ([H]) | 482
- C-C: O=C(Nc1nc[c]s1)NC1CCSC1 + [CH2]CO | 464
- C-N: [NH]C(=O)NC1CCSC1 + OCCc1cn[c]s1 | 459
- O-H: [O]CCc1cnc(NC(=O)NC2CCSC2)s1 + hydrogen atom ([H]) | 442
- N-H: O=C([N]C1CCSC1)Nc1ncc(CCO)s1 + hydrogen atom ([H]) | 438
- C-N: O=[C]Nc1ncc(CCO)s1 + [NH]C1CCSC1 | 418
- C-H: O=C(Nc1ncc(CCO)s1)NC1[CH]CSC1 + hydrogen atom ([H]) | 418
- C-H: O=C(N[C]1CCSC1)Nc1ncc(CCO)s1 + hydrogen atom ([H]) | 405
- C-O: [CH2]Cc1cnc(NC(=O)NC2CCSC2)s1 + hydroxyl radical ([OH]) | 398
- C-H: O=C(Nc1ncc(C[CH]O)s1)NC1CCSC1 + hydrogen atom ([H]) | 398
- C-N: [NH]C(=O)Nc1ncc(CCO)s1 + [CH]1CCSC1 | 390
- C-H: O=C(Nc1ncc(CCO)s1)NC1C[CH]SC1 + hydrogen atom ([H]) | 384
- C-H: O=C(Nc1ncc(CCO)s1)NC1[CH]SCC1 + hydrogen atom ([H]) | 382
- N-H: O=C([N]c1ncc(CCO)s1)NC1CCSC1 + hydrogen atom ([H]) | 379
- C-H: O=C(Nc1ncc([CH]CO)s1)NC1CCSC1 + hydrogen atom ([H]) | 377
- C-N: O=[C]NC1CCSC1 + [NH]c1ncc(CCO)s1 | 338
- C-C: [CH2]c1cnc(NC(=O)NC2CCSC2)s1 + [CH2]O | 305